Bond dissociation enthalpies (calculated, gas phase, 298.15 K, ±2 kJ/mol)

**CCC(=O)CCF**

{"bond": "C-C", "radicals_formed": "methyl radical, [CH3] + [CH2]C(=O)CCF", "bond_dissociation_enthalpy_kj_per_mol": 354}
{"bond": "C-C", "radicals_formed": "ethyl radical, [CH2]C + O=[C]CCF", "bond_dissociation_enthalpy_kj_per_mol": 354}
{"bond": "C-C", "radicals_formed": "CC[C]=O + [CH2]CF", "bond_dissociation_enthalpy_kj_per_mol": 352}
{"bond": "C-C", "radicals_formed": "[CH2]C(=O)CC + [CH2]F", "bond_dissociation_enthalpy_kj_per_mol": 360}
{"bond": "C-F", "radicals_formed": "[CH2]CC(=O)CC + fluorine atom, [F]", "bond_dissociation_enthalpy_kj_per_mol": 470}
{"bond": "C-H", "radicals_formed": "[CH2]CC(=O)CCF + hydrogen atom, [H]", "bond_dissociation_enthalpy_kj_per_mol": 426}
{"bond": "C-H", "radicals_formed": "C[CH]C(=O)CCF + hydrogen atom, [H]", "bond_dissociation_enthalpy_kj_per_mol": 381}
{"bond": "C-H", "radicals_formed": "CCC(=O)[CH]CF + hydrogen atom, [H]", "bond_dissociation_enthalpy_kj_per_mol": 392}
{"bond": "C-H", "radicals_formed": "CCC(=O)C[CH]F + hydrogen atom, [H]", "bond_dissociation_enthalpy_kj_per_mol": 417}

**CSc1nc(C(C)=O)c[nH]1**

{"bond": "C-S", "radicals_formed": "methyl radical, [CH3] + CC(=O)c1c[nH]c([S])n1", "bond_dissociation_enthalpy_kj_per_mol": 272}
{"bond": "C-S", "radicals_formed": "C[S] + CC(=O)c1c[nH][c]n1", "bond_dissociation_enthalpy_kj_per_mol": 385}
{"bond": "C-C", "radicals_formed": "CSc1n[c]c[nH]1 + acetyl radical, C[C]=O", "bond_dissociation_enthalpy_kj_per_mol": 443}
{"bond": "C-C", "radicals_formed": "CSc1nc([C]=O)c[nH]1 + methyl radical, [CH3]", "bond_dissociation_enthalpy_kj_per_mol": 365}
{"bond": "C-H", "radicals_formed": "[CH2]Sc1nc(C(C)=O)c[nH]1 + hydrogen atom, [H]", "bond_dissociation_enthalpy_kj_per_mol": 401}
{"bond": "C-H", "radicals_formed": "[CH2]C(=O)c1c[nH]c(SC)n1 + hydrogen atom, [H]", "bond_dissociation_enthalpy_kj_per_mol": 401}
{"bond": "C-H", "radicals_formed": "CSc1nc(C(C)=O)[c][nH]1 + hydrogen atom, [H]", "bond_dissociation_enthalpy_kj_per_mol": 509}
{"bond": "N-H", "radicals_formed": "CSC1=NC(C(C)=O)=C[N]1 + hydrogen atom, [H]", "bond_dissociation_enthalpy_kj_per_mol": 367}

**O=S(=O)(Nc1ncsn1)c1c[nH]nn1**

{"bond": "N-S", "radicals_formed": "O=[S](=O)c1c[nH]nn1 + [NH]c1ncsn1", "bond_dissociation_enthalpy_kj_per_mol": 282}
{"bond": "C-N", "radicals_formed": "[NH]S(=O)(=O)c1c[nH]nn1 + [c]1ncsn1", "bond_dissociation_enthalpy_kj_per_mol": 455}
{"bond": "C-S", "radicals_formed": "O=[S](=O)Nc1ncsn1 + [c]1c[nH]nn1", "bond_dissociation_enthalpy_kj_per_mol": 382}
{"bond": "N-H", "radicals_formed": "O=S(=O)([N]c1ncsn1)c1c[nH]nn1 + hydrogen atom, [H]", "bond_dissociation_enthalpy_kj_per_mol": 422}
{"bond": "C-H", "radicals_formed": "O=S(=O)(Nc1n[c]sn1)c1c[nH]nn1 + hydrogen atom, [H]", "bond_dissociation_enthalpy_kj_per_mol": 475}
{"bond": "C-H", "radicals_formed": "O=S(=O)(Nc1ncsn1)c1[c][nH]nn1 + hydrogen atom, [H]", "bond_dissociation_enthalpy_kj_per_mol": 519}
{"bond": "N-H", "radicals_formed": "O=S(=O)(Nc1ncsn1)C1=C[N]N=N1 + hydrogen atom, [H]", "bond_dissociation_enthalpy_kj_per_mol": 468}

**CC(C)c1cnc(C(N)=O)nc1**

{"bond": "C-C", "radicals_formed": "methyl radical, [CH3] + C[CH]c1cnc(C(N)=O)nc1", "bond_dissociation_enthalpy_kj_per_mol": 321}
{"bond": "C-C", "radicals_formed": "isopropyl radical, C[CH]C + NC(=O)c1nc[c]cn1", "bond_dissociation_enthalpy_kj_per_mol": 434}
{"bond": "C-C", "radicals_formed": "CC(C)c1cn[c]nc1 + N[C]=O", "bond_dissociation_enthalpy_kj_per_mol": 405}
{"bond": "C-N", "radicals_formed": "CC(C)c1cnc([C]=O)nc1 + amino radical, [NH2]", "bond_dissociation_enthalpy_kj_per_mol": 427}
{"bond": "C-H", "radicals_formed": "[CH2]C(C)c1cnc(C(N)=O)nc1 + hydrogen atom, [H]", "bond_dissociation_enthalpy_kj_per_mol": 426}
{"bond": "C-H", "radicals_formed": "C[C](C)c1cnc(C(N)=O)nc1 + hydrogen atom, [H]", "bond_dissociation_enthalpy_kj_per_mol": 361}
{"bond": "C-H", "radicals_formed": "CC(C)c1[c]nc(C(N)=O)nc1 + hydrogen atom, [H]", "bond_dissociation_enthalpy_kj_per_mol": 441}
{"bond": "N-H", "radicals_formed": "CC(C)c1cnc(C([NH])=O)nc1 + hydrogen atom, [H]", "bond_dissociation_enthalpy_kj_per_mol": 482}